# Computed enthalpies of isomers of C13H26N2O2S2 (isolated molecules, 298.15 K, ±0.04 eV)

isomer,enthalpy above the lowest of these (eV)
CS[C@@H]1CCCC[C@@H]1NS(=O)(=O)[C@@H]1CCCCNC1,0.000
NC[C@@H]([C@H]1CCOCS1)[C@H]1C[C@@H](CCO)CNCS1,1.105